Geometry, calculated (gas phase, Å, at the energy minimum)

**CSC[P@@](C)[C@]1(C(C)(C)C#N)C[C@@H]2CC[C@H](SC)[C@H]2N[C@@H](C)C1, C18H33N2PS2**

56
CSC[P@@](C)[C@]1(C(C)(C)C#N)C[C@@H]2CC[C@H](SC)[C@H]2N[C@@H](C)C1
H -0.395 3.580 -1.015
H 3.870 4.295 2.980
H 1.065 0.978 -1.635
P 2.469 -0.130 0.524
C 0.413 3.006 -1.471
H -1.688 -1.444 1.979
C 0.087 -0.244 2.321
S 3.424 2.539 1.469
C 0.210 1.523 -1.212
C 0.075 -1.285 -0.018
C 0.748 -1.376 3.122
H 4.089 -1.883 0.567
H 0.022 -2.179 0.610
H -2.445 -2.779 -3.311
C 0.344 1.005 3.065
H -0.945 -3.092 -1.570
H -4.704 0.213 -4.392
H -1.995 0.298 1.868
H 1.798 -1.179 3.313
H 3.054 -2.092 1.983
H -4.395 -1.482 -4.844
H 0.424 3.218 -2.541
H 2.750 0.712 2.861
H 2.899 3.031 3.761
C -1.786 -2.473 -1.248
N 0.518 1.954 3.704
H -1.118 1.567 -2.754
H 2.486 -2.569 0.373
C -2.702 -2.162 -2.451
H -1.748 -0.457 3.439
S -2.345 -0.252 -4.518
C 0.600 -0.105 0.837
H 0.759 2.034 0.794
H 0.660 -2.320 2.589
H 4.660 2.805 3.524
C -1.160 -0.316 -2.053
C 3.276 0.793 1.911
H -3.751 -2.342 -2.221
C 3.746 3.221 3.105
H -2.296 -3.017 -0.453
H -2.003 -0.636 -0.136
C -1.250 -1.121 -0.760
H -3.248 -0.054 -2.333
H 4.270 0.357 2.031
H 0.245 -1.478 4.082
H -4.162 -0.189 -6.030
C 0.147 1.277 0.301
H -0.313 -0.726 -2.635
H -0.886 1.473 0.598
C -4.074 -0.452 -4.979
H 1.357 3.340 -1.044
H 0.818 -1.523 -0.789
N -1.042 1.110 -1.851
C -2.460 -0.674 -2.768
C -1.437 -0.470 2.396
C 3.062 -1.830 0.928

Rotational constants (GHz): 0.376, 0.119, 0.108

**CSC[P@@](C)[C@@H]1C[C@@](CN)(N(C)C)N1, C9H22N3PS**

36
CSC[P@@](C)[C@@H]1C[C@@](CN)(N(C)C)N1
N 0.073 -2.264 1.333
H 0.606 -2.290 0.473
C -0.425 0.804 0.859
H -0.908 -0.434 -1.780
H -3.759 -0.506 1.692
P 1.826 1.454 -0.915
H 1.162 1.945 -3.201
H -4.245 -0.257 -1.260
H 2.801 1.299 -3.145
C 2.688 -0.115 -0.461
C 0.069 1.007 -0.585
H -0.975 1.631 1.296
H -2.868 1.016 1.860
H 4.676 1.052 2.447
H -2.772 -1.080 -1.753
H 5.227 0.724 0.794
S 3.091 -0.265 1.292
C 1.796 1.190 -2.737
H -4.312 0.946 0.852
H 3.981 1.964 1.091
C -1.265 -0.368 0.301
H 1.418 0.198 -2.992
H -1.795 -2.434 0.468
H 3.608 -0.193 -1.044
N -0.400 -0.366 -0.907
N -2.621 0.102 -0.015
H -1.768 -1.582 1.999
C -1.237 -1.700 1.053
H -3.715 -1.702 -0.392
C -3.425 0.395 1.162
H 0.591 -1.673 1.970
H -0.535 1.774 -1.081
C 4.369 0.998 1.405
H 2.046 -0.960 -0.716
H 0.365 0.478 1.530
C -3.368 -0.788 -0.891

Rotational constants (GHz): 0.852, 0.336, 0.282

**CSC[P@@](C)[C@@H]1C[C@](CN)(N(C)C)N1, C9H22N3PS**

36
CSC[P@@](C)[C@@H]1C[C@](CN)(N(C)C)N1
C 0.149 0.501 -0.805
H -0.509 -0.470 -3.377
H 2.221 -2.967 -1.521
H 3.693 -2.344 -1.157
H -0.899 0.592 -1.084
N 0.418 -1.198 0.446
N 2.705 -2.282 -0.956
C 0.686 -0.946 -0.980
C -0.861 2.557 1.701
H 0.212 2.187 4.377
H 1.183 3.658 4.595
H -2.462 -0.759 0.972
C 2.185 -0.957 -1.265
H -0.570 3.789 4.360
N 0.013 -1.886 -1.870
C -1.352 -2.199 -1.475
H -3.271 0.546 1.843
H 2.659 -0.231 -0.601
H 2.377 -0.622 -2.289
S 0.632 3.367 2.318
H -2.598 0.850 0.232
H 1.322 0.684 1.026
H -0.483 -2.170 -3.868
C 0.364 0.262 0.706
C -2.448 0.312 1.169
H 0.726 1.298 -1.267
C 0.019 -1.428 -3.250
H 1.169 -1.705 0.901
P -0.865 0.731 1.997
H -0.910 2.774 0.631
H -2.032 -1.338 -1.572
H 1.033 -1.313 -3.625
H -1.736 3.009 2.171
H -1.722 -2.991 -2.125
H -1.369 -2.540 -0.447
C 0.322 3.229 4.087

Rotational constants (GHz): 0.975, 0.278, 0.248

**CSC[P@@](C)[C@H]1C[C@@](CN)(N(C)C)N1, C9H22N3PS**

36
CSC[P@@](C)[C@H]1C[C@@](CN)(N(C)C)N1
H 1.250 2.758 -1.182
H -2.674 -3.033 -1.693
H -0.109 -3.184 1.451
H 1.959 1.369 1.039
C -0.430 -2.192 1.128
S -2.113 -2.268 0.477
P -0.401 -1.059 2.589
H 1.626 -0.294 0.475
H 1.046 -0.590 -2.950
H 0.495 4.428 0.338
H -1.382 -0.315 -2.846
C 1.139 0.245 -2.256
H 1.253 1.163 -2.849
H 1.247 -2.452 3.703
C 1.271 -1.469 3.235
H -1.181 1.437 -2.755
C -1.230 0.517 -2.159
C 0.315 2.639 -0.632
H -1.033 -2.344 -1.661
H 2.031 -1.464 2.454
H -0.497 3.357 1.068
C 0.143 1.171 -0.248
H -0.507 2.924 -1.297
H 2.044 0.102 -1.668
H -2.097 0.575 -1.503
N -0.951 1.032 0.755
C 1.184 0.656 0.770
H -1.335 -3.985 -1.026
N -0.023 0.267 -1.383
H 1.543 -0.741 3.998
H -1.594 0.294 0.484
N 0.383 3.453 0.577
C 0.024 0.548 1.779
C -1.742 -2.982 -1.134
H 0.119 1.274 2.590
H 0.228 -1.838 0.331

Rotational constants (GHz): 0.645, 0.462, 0.328

**CSC[P@@](C)[C@H]1C[C@](CN)(N(C)C)N1, C9H22N3PS**

36
CSC[P@@](C)[C@H]1C[C@](CN)(N(C)C)N1
C -0.380 1.089 1.006
C -0.651 -3.263 -3.924
H 0.064 4.376 0.494
H 1.137 -3.650 -1.647
H 2.965 -1.529 1.159
C 0.140 3.331 0.201
H -0.583 0.285 4.219
H -0.269 1.731 3.513
C 0.756 -2.627 -1.664
C -1.992 2.888 1.140
H -1.619 -3.345 -4.411
H 1.184 3.037 0.186
H -0.270 3.237 -0.816
H -0.190 -4.248 -3.881
N -0.583 2.525 1.174
H -2.075 3.970 1.220
H -0.814 -0.725 2.029
C -0.957 0.342 2.202
H 2.982 -3.078 0.326
C 2.670 -2.038 0.242
H -0.907 1.109 -1.162
H 1.292 0.055 -1.227
H -2.535 2.450 1.974
H -2.484 2.580 0.204
N -0.210 0.728 3.392
C 0.699 -0.158 -0.331
H -1.550 -0.311 -0.316
H -0.021 -2.584 -4.495
H 1.466 0.337 1.614
C -0.737 0.411 -0.346
H 3.184 -1.574 -0.601
H -2.037 0.513 2.265
N 1.039 0.750 0.791
S -0.943 -2.626 -2.265
H 1.386 -2.027 -2.327
P 0.841 -1.960 0.059

Rotational constants (GHz): 0.849, 0.292, 0.257

**CSC[P@@](C)[C@@H]1CCCNC1, C8H18NPS**

29
CSC[P@@](C)[C@@H]1CCCNC1
H 2.390 2.199 0.739
C 2.164 0.440 -1.662
C 2.769 0.749 3.174
H -2.575 -1.876 -2.511
C -0.371 -0.092 -0.518
H -0.279 -0.866 -2.545
H -1.967 1.197 0.142
P 0.788 1.317 -0.818
C -1.030 -0.523 -1.831
S 2.050 0.023 1.692
C -3.070 -1.174 -0.529
H 3.025 1.106 -1.717
H -2.018 -1.524 1.175
H 3.111 -0.072 3.801
C 1.528 1.539 0.861
H 2.458 -0.474 -1.148
H 3.618 1.382 2.922
H -3.653 -0.335 -0.920
H -0.998 0.538 1.459
N -2.457 -0.732 0.719
H 2.025 1.325 3.720
H -1.553 -2.523 -1.232
H -1.525 0.345 -2.280
H 0.798 2.061 1.484
C -1.451 0.299 0.497
H -3.773 -1.975 -0.301
C -2.061 -1.620 -1.582
H 0.193 -0.938 -0.110
H 1.864 0.203 -2.682

Rotational constants (GHz): 1.279, 0.495, 0.407